Computed positions (bohr) and forces (hartree/bohr, ±0.00018), distorted molecules. Atoms in the order of the SMILES, hydrogens last

COC[C@@H]1C=C(c2ccc(C(F)(F)F)cc2)C1

Energy above the relaxed shape: 0.4203 hartree

30
positions, forces
C 7.402 4.283 5.589 0.1708 -0.0776 0.0289
O 6.394 2.077 4.878 -0.0289 -0.0418 -0.0037
C 5.756 2.056 2.254 0.2213 -0.3244 0.0864
C 4.433 -0.589 1.840 -0.0246 0.1041 -0.0719
C 3.347 -0.714 -1.123 -0.0751 0.0269 0.1374
C 0.939 -0.494 0.101 -0.0187 -0.0667 -0.1514
C -1.618 -1.200 -1.361 0.0003 0.0117 0.1195
C -3.924 -1.651 -0.049 0.2200 0.0557 0.1788
C -6.147 -1.302 -0.683 -0.2030 -0.0426 -0.0642
C -6.641 -1.818 -3.202 0.1083 0.0363 -0.1059
C -9.092 -1.715 -4.672 0.1096 -0.0957 0.0664
F -8.966 -3.930 -6.383 -0.0300 0.0620 0.0303
F -10.696 -1.962 -2.795 -0.0620 -0.0033 -0.0217
F -9.046 0.394 -5.742 -0.0460 0.0472 -0.0568
C -4.171 -1.393 -5.050 -0.0649 -0.0224 0.1403
C -1.858 -1.134 -3.824 -0.1038 -0.0085 -0.0303
C 1.640 -0.617 2.658 0.0614 -0.1510 0.0193
H 8.282 4.314 7.495 -0.0307 -0.0033 -0.0007
H 9.435 4.381 4.619 -0.0331 0.0092 0.0030
H 6.487 5.723 5.063 -0.0757 0.1188 -0.0309
H 7.478 1.994 1.103 -0.0007 0.0091 0.0018
H 4.778 3.244 1.934 -0.2294 0.2823 -0.0817
H 5.755 -1.930 1.907 0.0416 -0.0630 0.0277
H 3.914 -0.876 -2.950 0.0201 -0.0039 -0.0471
H -3.477 -0.979 2.625 -0.0140 -0.0290 -0.0745
H -7.868 -1.632 0.448 0.0165 0.0142 0.0087
H -4.563 -1.447 -6.895 -0.0039 -0.0033 -0.0700
H -0.326 -1.225 -4.749 0.1135 0.0092 -0.0821
H 1.323 -2.520 3.942 -0.0035 0.0447 -0.0381
H 1.087 0.797 3.614 -0.0353 0.1053 0.0822

CC(=O)[C@@H]1C(=O)N[C@@H]1c1ccc(F)cc1

Energy above the relaxed shape: 0.0497 hartree

25
positions, forces
C -4.621 1.336 0.433 0.0017 -0.0216 0.0266
C -2.351 2.441 1.783 0.0013 -0.0070 0.0536
O -2.136 2.206 4.112 -0.0033 0.0046 -0.0387
C -0.231 3.753 0.384 -0.0493 0.0092 -0.0031
C -0.867 4.275 -2.373 -0.0416 0.0837 -0.0404
O -2.390 5.823 -3.445 0.0565 -0.0682 0.0351
N 1.164 2.890 -3.157 -0.0438 0.0130 0.0238
C 1.865 2.128 -0.683 0.0238 -0.0115 0.0198
C 1.859 -0.616 -0.129 0.0229 0.0183 0.0245
C 1.012 -2.259 -1.827 -0.0372 -0.0443 -0.0395
C 0.762 -4.876 -1.268 0.0261 -0.0120 0.0070
C 1.833 -5.818 0.935 -0.0067 0.0855 0.0268
F 1.734 -8.176 1.629 -0.0004 -0.0246 -0.0002
C 2.706 -3.951 2.838 -0.0060 -0.0358 -0.0499
C 2.872 -1.448 2.204 -0.0454 -0.0603 -0.0599
H -5.793 0.360 1.916 0.0144 0.0080 -0.0154
H -5.813 2.734 -0.426 0.0011 0.0078 -0.0113
H -3.913 -0.090 -0.910 -0.0070 0.0076 -0.0007
H 0.275 5.517 1.352 0.0032 -0.0100 -0.0007
H 1.956 2.791 -4.774 0.0254 -0.0059 -0.0486
H 3.599 2.877 -0.021 0.0239 0.0097 0.0002
H 0.258 -1.635 -3.680 0.0064 -0.0025 0.0160
H 0.049 -6.224 -2.608 -0.0043 0.0007 -0.0059
H 3.325 -4.694 4.576 0.0076 -0.0045 0.0192
H 3.466 -0.175 3.415 0.0308 0.0601 0.0617